Computed weakest bonds of unstable molecules (gas phase, 298.15 K, ±0.5 kcal/mol):

molecule	weakest bond	bond dissociation enthalpy (kcal/mol)
COC(=O)COOC(C)=O	O-O	37.1